# Geometry and vibrations, computed (isolated molecules, Å, at the energy minimum)

## CP(C)[C@@H]1CC[C@H](Oc2ccccc2)CC1, C14H21OP

37
CP(C)[C@@H]1CC[C@H](Oc2ccccc2)CC1 C14H21OP
H -2.3489 -2.5601 -3.3715
C -0.9466 1.0203 0.6894
C -0.7481 -0.4191 1.1479
H 4.2228 3.2838 1.8080
C 1.6100 2.4432 3.7801
H 3.5547 3.2480 4.2001
C -1.0745 0.2184 -1.7007
H -0.0329 -4.6439 -2.6353
H -1.2904 -4.0799 -1.5181
C -1.3898 -2.2810 -3.8127
O 0.3101 1.6479 0.4217
H -1.8020 2.1096 -0.9400
H -2.7354 0.7104 -0.4162
H 0.0101 -2.2916 0.4193
C -1.7229 1.0719 -0.6148
H -1.4805 1.5983 1.4481
C 2.3678 2.4875 1.1153
C 3.2438 2.9259 2.0942
P -0.0468 -2.2232 -2.5576
H 0.4197 -4.0737 -1.0351
C -0.2679 -3.9118 -1.8632
H 1.3060 2.4201 4.8173
H -0.2556 1.6398 3.1049
H 2.6410 2.4973 0.0698
H -1.6865 0.2604 -2.6028
H -1.4905 -1.3151 -4.3043
H -0.0980 0.6375 -1.9537
C 2.8707 2.9073 3.4369
C 0.7166 1.9989 2.8056
H 0.9165 -0.8908 -0.1296
C 1.0974 2.0243 1.4656
H -1.7306 -0.8300 1.3973
H -1.1273 -3.0135 -4.5756
H -0.1467 -0.4454 2.0569
C -0.0923 -1.2666 0.0605
C -0.8919 -1.2305 -1.2435
H -1.8812 -1.6746 -1.0643

Vibrational wavenumbers, cm⁻¹: 22, 39, 59, 65, 129, 145, 154, 189, 206, 214, 244, 256, 277, 305, 309, 364, 371, 420, 436, 452, 480, 516, 593, 621, 666, 691, 704, 726, 760, 765, 785, 824, 832, 834, 848, 869, 893, 900, 912, 936, 946, 964, 978, 996, 997, 1016, 1030, 1047, 1062, 1092, 1096, 1106, 1124, 1170, 1184, 1198, 1201, 1214, 1274, 1279, 1312, 1312, 1323, 1328, 1330, 1358, 1366, 1375, 1378, 1393, 1402, 1410, 1465, 1471, 1476, 1476, 1485, 1487, 1489, 1492, 1501, 1532, 1635, 1651, 2970, 3020, 3022, 3026, 3030, 3034, 3040, 3044, 3084, 3085, 3090, 3093, 3109, 3109, 3129, 3129, 3182, 3189, 3203, 3211, 3218
Zero-point energy: 845 kJ/mol
Entropy at 298.15 K (vibrations below 60 cm^-1 counted as 60): 534.0 J/(mol K)
Rotational constants (GHz): 1.142, 0.205, 0.200

## CP(C)[C@@H]1CC[C@@H](Oc2ccccc2)CC1, C14H21OP

37
CP(C)[C@@H]1CC[C@@H](Oc2ccccc2)CC1 C14H21OP
P -1.6711 0.1331 3.4692
H -1.2377 2.4532 1.6429
H 4.3682 -2.0627 -2.1970
C -0.2986 1.7246 -0.1485
H 1.5006 0.5780 -0.0896
H 0.2365 2.6524 -0.3517
H -1.0994 -0.7697 -0.9134
H -3.5978 -1.1861 2.6826
H -3.4046 1.3547 4.6372
C -0.6267 1.6030 1.3377
H 2.6454 -0.9139 -0.8997
H -2.3044 0.2742 1.1303
H -2.2795 -2.2220 3.2708
H 1.0669 0.7893 -4.4975
H -3.6732 1.4457 2.8862
H 4.4772 -1.8191 -4.6574
C 3.7154 -1.3035 -4.0915
C 0.5383 0.5498 -0.6127
C 1.7411 0.0234 -2.6233
C -0.1755 -0.7617 -0.3292
H 0.4260 -1.6066 -0.6652
C -0.4975 -0.8905 1.1578
C 2.7794 -0.4972 -4.7367
C -1.3392 0.2866 1.6542
H 0.4332 -0.9264 1.7341
H -2.4281 2.4463 3.6646
H 2.8110 -0.3840 -5.8112
C 1.7998 0.1612 -4.0120
O 0.7532 0.7319 -2.0103
H -1.0130 -1.8351 1.3361
C 2.6706 -0.7831 -1.9701
H -1.2198 1.7424 -0.7360
C -2.8262 -1.2974 3.4470
C -2.9145 1.4726 3.6711
H 0.2980 1.6532 1.9222
H -3.3059 -1.3783 4.4221
C 3.6522 -1.4383 -2.7131

Vibrational wavenumbers, cm⁻¹: 28, 42, 46, 83, 107, 136, 192, 196, 204, 216, 228, 247, 268, 293, 298, 343, 382, 420, 438, 451, 473, 514, 582, 598, 626, 689, 704, 727, 758, 764, 799, 825, 832, 835, 842, 871, 899, 906, 916, 924, 964, 977, 990, 995, 998, 1015, 1045, 1047, 1076, 1086, 1104, 1122, 1125, 1169, 1173, 1193, 1218, 1242, 1276, 1282, 1298, 1312, 1320, 1328, 1330, 1345, 1352, 1360, 1374, 1385, 1402, 1417, 1466, 1471, 1476, 1485, 1488, 1490, 1494, 1499, 1511, 1532, 1634, 1651, 2982, 3009, 3014, 3018, 3022, 3024, 3036, 3040, 3080, 3083, 3093, 3096, 3110, 3111, 3129, 3130, 3182, 3189, 3204, 3211, 3219
Zero-point energy: 845 kJ/mol
Entropy at 298.15 K (vibrations below 60 cm^-1 counted as 60): 534.4 J/(mol K)
Rotational constants (GHz): 1.539, 0.174, 0.165